# Geometry (calculated, isolated molecules, Å, at the energy minimum)

## CCC(=O)O[C@H](C)CCc1ccccc1, C13H18O2

33
C13H18O2
H 2.6375 -0.6015 2.8907
H 0.4981 2.7982 -0.8566
H -3.2373 -2.3796 0.7222
H -0.1214 0.5092 -4.2710
H -1.0393 -0.8416 -3.5955
H 0.4683 -0.3560 4.0637
H 0.7279 -0.9285 -3.6821
C -1.2538 -0.9207 -0.5351
H 1.5047 1.6756 -2.7962
O -0.0788 -0.7081 -1.1525
C 1.2838 1.0924 -1.8996
H -0.9636 2.0995 0.8609
H 2.9995 0.4993 0.7169
C -0.1704 1.5126 1.3062
H -2.2359 -2.9962 2.0430
H -0.8733 1.0127 -1.9545
H -1.3294 1.0057 3.0383
H -0.2376 -1.8069 1.0805
C -0.3797 0.8908 2.5341
H -0.8992 -2.9415 -0.0719
C 0.6277 0.1260 3.1095
C -0.0226 0.3540 -2.1288
H 2.2259 2.5719 -0.6711
C -2.3623 -2.1783 1.3358
C -1.1206 -2.0249 0.4785
C 1.0434 1.3791 0.6349
C 1.8456 -0.0129 2.4485
C -0.1196 -0.2664 -3.5060
H 2.0817 0.3540 -1.7934
C 1.2710 2.0431 -0.6984
C 2.0486 0.6098 1.2235
H -2.5549 -1.2654 1.8955
O -2.2640 -0.3059 -0.7701

Rotational constants (GHz): 0.730, 0.588, 0.390

## CCC(=O)O[C@H](C)CN(C)C, C8H17NO2

28
C8H17NO2
H 1.8328 -0.3477 -4.2000
C 2.3935 0.3345 -3.5651
H -1.3155 -0.5309 -0.5042
H 3.0008 0.9778 -4.1991
C 0.6236 0.3299 -1.7798
H 0.7370 -0.8329 3.5190
N -0.8395 -0.7722 2.0885
H -0.8686 -1.3063 4.1040
H 0.3978 -2.4551 1.6989
C -0.6585 -2.1495 1.6551
H -0.0185 1.0991 1.7002
H -0.5172 0.3969 3.7912
H -2.8002 0.8388 0.9907
O 0.6565 -0.8733 -1.7104
H 2.0115 1.8819 -2.0924
H 3.0552 -0.2651 -2.9443
C -0.3408 -0.6197 3.4439
C 1.4606 1.1695 -2.7083
C -1.0011 0.4115 -0.0603
H -1.0002 -2.2776 0.6311
H -2.7894 1.4386 -0.6782
C -2.1882 1.2996 0.2181
O -0.1765 1.1030 -1.0244
H 0.8241 -0.2296 0.8898
C -0.1660 0.1476 1.1857
H -1.8544 2.2756 0.5697
H -1.2383 -2.8099 2.2975
H 0.7796 1.7655 -3.3171

Rotational constants (GHz): 1.953, 0.536, 0.474

## CCC(=O)O[C@H](C)Cc1ccc(C(F)(F)F)cc1, C13H15F3O2

33
C13H15F3O2
C 0.0637 0.3761 -3.2338
H -0.7707 2.7368 3.1387
C -0.3986 1.1711 1.7177
H -1.3651 2.7530 0.6721
C -0.8082 1.6489 3.0931
F 1.7695 0.3468 -4.8559
H -0.1332 1.2498 3.8468
C 0.6403 -0.9295 2.0755
O 1.6260 -0.3863 2.5034
H -0.3908 -2.7075 2.5341
H 0.6283 1.4674 1.5045
H 1.5417 -4.2607 2.1476
H -2.1102 -0.5172 -0.8012
C 1.7089 -3.1941 2.2833
C 0.0962 1.9632 -1.4327
H 2.5483 -2.8934 1.6609
C -1.3653 0.0635 -1.3279
C -0.9052 -0.3645 -2.5659
C 0.4599 -2.4151 1.9163
H -2.3335 1.2892 0.8182
C -0.8721 1.2309 -0.7467
H -1.8244 1.3260 3.3171
F 0.4943 -1.3868 -4.7315
F -0.2592 0.4477 -5.5624
H 0.1585 -2.5977 0.8840
H 0.4888 2.8717 -0.9943
C 0.5658 1.5432 -2.6702
H 1.9871 -3.0155 3.3191
H 1.3181 2.1157 -3.1925
O -0.4607 -0.2691 1.6665
H -1.2917 -1.2709 -3.0087
C -1.3282 1.6636 0.6182
C 0.5215 -0.0561 -4.5934

Rotational constants (GHz): 0.662, 0.201, 0.172

## CC[C@H](C)OC(=O)CB(O)O, C6H13BO4

24
C6H13BO4
H 2.8338 -1.0321 1.3772
O 0.7412 -0.3620 -0.0604
C 0.4588 2.2933 1.2647
H 2.4689 0.0203 2.7503
H 2.7600 0.7160 1.1507
O -2.9177 -1.2668 -1.9673
H 0.4262 -1.1410 1.8198
C 0.8394 -0.2330 1.3841
H 1.4587 2.5678 1.5967
C -0.3388 -0.9806 -0.5380
H 0.0712 0.9875 2.9383
H 0.0418 -2.0446 -2.2947
C 2.3172 -0.1243 1.6813
H 0.4629 2.2615 0.1760
H 0.3435 -0.3324 -2.4594
H -1.0271 0.7651 1.5949
H -2.8024 -0.5971 -4.2756
H -0.2201 3.0859 1.5739
H -2.6800 -1.4959 -1.0566
O -1.8917 -0.5881 -3.9731
C -0.3482 -1.0548 -2.0340
C 0.0153 0.9585 1.8479
B -1.8003 -0.9612 -2.6674
O -1.2126 -1.4418 0.1708

Rotational constants (GHz): 2.120, 0.501, 0.494

## CC[C@H](C)OC(=O)CC(C)C, C9H18O2

29
C9H18O2
C -0.5403 0.2276 0.3074
H 1.4065 -3.1892 -2.7645
H -3.1899 -1.8960 -1.8735
C 1.1597 3.2373 2.0086
H -0.3994 -1.5066 -3.2149
C 1.5027 0.8117 2.5453
O -1.2461 -0.2561 1.1573
H -1.2185 -2.0756 -0.3400
H 2.0962 3.2957 1.4502
H 2.4609 0.8011 2.0211
C 0.5663 1.8376 1.9195
H -0.3796 1.8171 2.4640
H 1.5587 -1.8132 -1.6735
H 1.0759 -0.1893 2.5049
C 0.2692 1.4886 0.4672
H -0.3104 2.2864 -0.0059
H 0.8660 -3.3262 -1.0932
H 0.4790 3.9851 1.6012
C -1.1890 -1.4550 -1.2361
C -0.4619 -2.1743 -2.3529
H -1.0798 -3.0233 -2.6518
H 1.3728 3.5018 3.0438
H 1.1896 1.3912 -0.1112
H 1.6969 1.0523 3.5902
C -2.5887 -1.0244 -1.6170
C 0.9241 -2.6532 -1.9492
H -2.5544 -0.3610 -2.4809
O -0.3981 -0.2819 -0.9275
H -3.0684 -0.5081 -0.7887

Rotational constants (GHz): 2.003, 0.507, 0.463

## CC[C@H](C)OC(=O)CC(N)=O, C7H13NO3

24
C7H13NO3
O 0.1923 -0.1405 0.5150
H -0.2576 3.1533 0.2088
C 0.3194 2.7224 1.0273
H 2.2081 -1.1085 -0.3616
N 0.7991 -1.8729 -3.2466
C 1.8005 -1.7151 -2.3538
H -0.1476 -1.6792 -2.9644
C -1.0023 0.5638 0.9509
C -0.5149 1.7154 1.8039
H -2.7971 0.1228 2.0294
H 0.0568 1.3077 2.6401
H -1.3942 2.2036 2.2282
H 1.2708 -2.5868 -0.4962
O 2.9799 -1.7405 -2.6471
H 1.0501 -1.9065 -4.2175
H -1.5048 0.9338 0.0573
O -0.9088 -0.9209 -1.2793
H -2.1995 -1.2238 1.0583
H 0.6466 3.5364 1.6713
C 1.3864 -1.5753 -0.8938
H 1.2041 2.2506 0.6043
H -1.3839 -0.7905 2.5740
C 0.0956 -0.8519 -0.6068
C -1.8993 -0.3974 1.6983

Rotational constants (GHz): 2.060, 0.532, 0.473